Proton affinities (calculated, isolated molecules, 298.15 K, ±2 kJ/mol)

COc1cccc(NS(=O)(=O)C2(N)CCCC(Cl)C2)c1

ion formed,atom,proton affinity (kJ/mol)
COc1cccc(NS(=O)(=O)C2([NH3+])CCCC(Cl)C2)c1,N,926.7
COc1cccc(NS(=O)(=[OH+])C2(N)CCCC(Cl)C2)c1,O,831.2
C[OH+]c1cccc(NS(=O)(=O)C2(N)CCCC(Cl)C2)c1,O,784.0

CC(=O)CC(O)CS(C)(=O)=O

ion formed,atom,proton affinity (kJ/mol)
CC(=[OH+])CC(O)CS(C)(=O)=O,O,878.2
CC(=O)CC([OH2+])CS(C)(=O)=O,O,871.6
CC(=O)CC(O)CS(C)(=O)=[OH+],O,863.5

CC(C)OC(=O)CN(C)C

ion formed,atom,proton affinity (kJ/mol)
CC(C)OC(=O)C[NH+](C)C,N,970.0

OCc1cc[nH]n1

ion formed,atom,proton affinity (kJ/mol)
OCc1cc[nH][nH+]1,N,920.2

CS(=O)(=O)CNS(=O)(=O)c1ccccc1

ion formed,atom,proton affinity (kJ/mol)
CS(=O)(=[OH+])CNS(=O)(=O)c1ccccc1,O,848.6
CS(=O)(=O)CNS(=O)(=[OH+])c1ccccc1,O,845.4

Nc1ccnc(O)c1

ion formed,atom,proton affinity (kJ/mol)
Nc1cc[nH+]c(O)c1,N,960.5
[NH3+]c1ccnc(O)c1,N,840.9
Nc1ccnc([OH2+])c1,O,762.2

C=CC1CC(N(C)C)C(=O)O1

ion formed,atom,proton affinity (kJ/mol)
C=CC1CC([NH+](C)C)C(=O)O1,N,944.3
C=CC1CC(N(C)C)C(=[OH+])O1,O,879.9

O=C(O)c1cscc1[N+](=O)[O-]

ion formed,atom,proton affinity (kJ/mol)
O=[N+]([O-])c1cscc1C(O)=[OH+],O,855.9

O=CCCCF

ion formed,atom,proton affinity (kJ/mol)
[OH+]=CCCCF,O,815.0

ONc1nnco1

ion formed,atom,proton affinity (kJ/mol)
ONc1[nH+]nco1,N,889.4
ONc1n[nH+]co1,N,863.4

CCCC=C=CC(C)=O

ion formed,atom,proton affinity (kJ/mol)
CCCC=C=CC(C)=[OH+],O,872.2

CC(C)(C)c1ccnc(N)n1

ion formed,atom,proton affinity (kJ/mol)
CC(C)(C)c1ccnc(N)[nH+]1,N,942.7
CC(C)(C)c1cc[nH+]c(N)n1,N,940.4
CC(C)(C)c1ccnc([NH3+])n1,N,870.8